Computed reaction enthalpies from bond strengths (isolated molecules, 298.15 K, bond dissociation enthalpies in kJ/mol, machine-learned potential, ±2 kJ/mol)

NC(=O)N1CCN([N+](=O)[O-])CC1 + CCl → CC(=O)N1CCN([N+](=O)[O-])CC1 + NCl
Broken: C-N in NC(=O)N1CCN([N+](=O)[O-])CC1 400.3, C-Cl in CCl 349.7
Formed: C-C in CC(=O)N1CCN([N+](=O)[O-])CC1 363.6, N-Cl in NCl 256.4
ΔH = 750.0 - 620.0 = 130.0 kJ/mol

CS(=O)(=O)[SiH2]OCc1ccc(C#N)cc1 + N → N#CN + CS(=O)(=O)[SiH2]OCc1ccccc1
Broken: C-C in CS(=O)(=O)[SiH2]OCc1ccc(C#N)cc1 557.3, N-H in N 448.6
Formed: C-N in N#CN 489.3, C-H in CS(=O)(=O)[SiH2]OCc1ccccc1 472.1
ΔH = 1005.9 - 961.4 = 44.5 kJ/mol

NC(N)C(=O)OCO + BrBr → NBr + NC(Br)C(=O)OCO
Broken: N-C in NC(N)C(=O)OCO 287.1, Br-Br in BrBr 192.5
Formed: N-Br in NBr 217.8, C-Br in NC(Br)C(=O)OCO 219.6
ΔH = 479.6 - 437.4 = 42.2 kJ/mol

C#CC1CN(C(C)(C)C)CCO1 + Cl → CCl + C#CC1CN(C(C)C)CCO1
Broken: C-C in C#CC1CN(C(C)(C)C)CCO1 340.7, Cl-H in Cl 431.1
Formed: C-Cl in CCl 349.7, C-H in C#CC1CN(C(C)C)CCO1 386.3
ΔH = 771.8 - 736.0 = 35.8 kJ/mol